**Enthalpies of homolysis (calculated, isolated molecules, 298.15 K, some bonds left out, machine-learned potential, ±0.5 kcal/mol)**

CC(=O)C1CC(F)C1:

| bond | radicals formed | enthalpy of homolysis (kcal/mol) |
| --- | --- | --- |
| C-C | methyl radical, [CH3] + O=[C]C1CC(F)C1 | 84.9 |
| C-C | acetyl radical, C[C]=O + FC1C[CH]C1 | 84.7 |
| C-F | CC(=O)C1C[CH]C1 + fluorine atom, [F] | 116.3 |
| C-H | [CH2]C(=O)C1CC(F)C1 + hydrogen atom, [H] | 96.1 |
| C-H | CC(=O)[C]1CC(F)C1 + hydrogen atom, [H] | 91.8 |
| C-H | CC(=O)C1[CH]C(F)C1 + hydrogen atom, [H] | 101.4 |
| C-H | CC(=O)C1C[C](F)C1 + hydrogen atom, [H] | 100.0 |

CC(=O)C1CCCN1:

| bond | radicals formed | enthalpy of homolysis (kcal/mol) |
| --- | --- | --- |
| C-C | methyl radical, [CH3] + O=[C]C1CCCN1 | 84.5 |
| C-C | acetyl radical, C[C]=O + [CH]1CCCN1 | 76.4 |
| C-H | [CH2]C(=O)C1CCCN1 + hydrogen atom, [H] | 96.2 |
| C-H | CC(=O)[C]1CCCN1 + hydrogen atom, [H] | 74.2 |
| C-H | CC(=O)C1[CH]CCN1 + hydrogen atom, [H] | 97.6 |
| C-H | CC(=O)C1C[CH]CN1 + hydrogen atom, [H] | 98.3 |
| C-H | CC(=O)C1CC[CH]N1 + hydrogen atom, [H] | 91.5 |
| N-H | CC(=O)C1CCC[N]1 + hydrogen atom, [H] | 92.9 |

CC(=O)C1CCCN1C:

| bond | radicals formed | enthalpy of homolysis (kcal/mol) |
| --- | --- | --- |
| C-C | methyl radical, [CH3] + CN1CCCC1[C]=O | 84.3 |
| C-C | acetyl radical, C[C]=O + CN1[CH]CCC1 | 75.2 |
| C-N | CC(=O)C1CCC[N]1 + methyl radical, [CH3] | 77.3 |
| C-H | [CH2]C(=O)C1CCCN1C + hydrogen atom, [H] | 95.7 |
| C-H | CC(=O)C1[CH]CCN1C + hydrogen atom, [H] | 97.2 |
| C-H | CC(=O)C1C[CH]CN1C + hydrogen atom, [H] | 97.9 |
| C-H | CC(=O)C1CC[CH]N1C + hydrogen atom, [H] | 92.6 |
| C-H | [CH2]N1CCCC1C(C)=O + hydrogen atom, [H] | 92.5 |

CC(=O)C1CCCNC1:

| bond | radicals formed | enthalpy of homolysis (kcal/mol) |
| --- | --- | --- |
| C-C | methyl radical, [CH3] + O=[C]C1CCCNC1 | 84.2 |
| C-C | acetyl radical, C[C]=O + [CH]1CCCNC1 | 83.6 |
| C-H | [CH2]C(=O)C1CCCNC1 + hydrogen atom, [H] | 96.3 |
| C-H | CC(=O)[C]1CCCNC1 + hydrogen atom, [H] | 90.4 |
| C-H | CC(=O)C1[CH]CCNC1 + hydrogen atom, [H] | 100.0 |
| C-H | CC(=O)C1C[CH]CNC1 + hydrogen atom, [H] | 100.6 |
| C-H | CC(=O)C1CC[CH]NC1 + hydrogen atom, [H] | 92.3 |
| N-H | CC(=O)C1CCC[N]C1 + hydrogen atom, [H] | 95.7 |
| C-H | CC(=O)C1[CH]NCCC1 + hydrogen atom, [H] | 93.2 |

CC(=O)C1CCCOC1:

| bond | radicals formed | enthalpy of homolysis (kcal/mol) |
| --- | --- | --- |
| C-C | methyl radical, [CH3] + O=[C]C1CCCOC1 | 84.2 |
| C-C | acetyl radical, C[C]=O + [CH]1CCCOC1 | 83.0 |
| C-H | [CH2]C(=O)C1CCCOC1 + hydrogen atom, [H] | 95.8 |
| C-H | CC(=O)[C]1CCCOC1 + hydrogen atom, [H] | 90.5 |
| C-H | CC(=O)C1[CH]CCOC1 + hydrogen atom, [H] | 99.5 |
| C-H | CC(=O)C1C[CH]COC1 + hydrogen atom, [H] | 100.1 |
| C-H | CC(=O)C1CC[CH]OC1 + hydrogen atom, [H] | 96.6 |
| C-H | CC(=O)C1[CH]OCCC1 + hydrogen atom, [H] | 96.4 |